Calculated bond dissociation enthalpy by substituent (gas phase, 298.15 K, from a machine-learned potential, ±0.5 kcal/mol)

substituent,molecule,product,bond dissociation enthalpy (kcal/mol)
cyanomethyl,N#CCN(CC#N)C(=O)O,N#CCN(CC#N)C([O])=O + [H],111.0
4-chlorophenyl,N#CCN(C(=O)O)c1ccc(Cl)cc1,N#CCN(C([O])=O)c1ccc(Cl)cc1 + [H],109.5
trimethylsilyl,C[Si](C)(C)N(CC#N)C(=O)O,C[Si](C)(C)N(CC#N)C([O])=O + [H],109.5
propargyl,C#CCN(CC#N)C(=O)O,C#CCN(CC#N)C([O])=O + [H],110.0
H,N#CCNC(=O)O,N#CCNC([O])=O + [H],111.9